Calculated conformers (gas phase, atoms numbered as in the SMILES, hydrogens last, machine-learned potential, ±0.1 kcal/mol)

O=C([C@H]1C[C@@H]2CCN[C@H]2C[C@H]1NO)[C@H]1NCCC[C@H]1Cl

| conformer | shape | ΔE (kcal/mol) |
| --- | --- | --- |
| 1 | O1-C2-C3-C4 -38°; C10-C11-N12-O13 41°; C11-N12-O13-H35 110°; O1-C2-C14-N15 -39°; C2 on C3 axial; C6 on C5 equatorial; N8 on C9 equatorial; N12 on C11 equatorial; C2 on C14 equatorial; Cl20 on C19 axial; hydrogen bond O13-H···N15 1.97 Å | 0.00 |
| 2 | O1-C2-C3-C4 -57°; C10-C11-N12-O13 29°; C11-N12-O13-H35 112°; O1-C2-C14-N15 -155°; C2 on C3 axial; C6 on C5 equatorial; N8 on C9 equatorial; N12 on C11 equatorial; C2 on C14 equatorial; Cl20 on C19 axial | 3.06 |
| 3 | O1-C2-C3-C4 -65°; C10-C11-N12-O13 -165°; C11-N12-O13-H35 -95°; O1-C2-C14-N15 -117°; hydrogen bond O13-H···N15 1.89 Å | 4.02 |
| 4 | O1-C2-C3-C4 -5°; C10-C11-N12-O13 -163°; C11-N12-O13-H35 -120°; O1-C2-C14-N15 -9° | 4.74 |
| 5 | O1-C2-C3-C4 124°; C10-C11-N12-O13 57°; C11-N12-O13-H35 99°; O1-C2-C14-N15 -164°; hydrogen bond O13-H···N15 1.85 Å | 5.98 |

Oc1ncccc1C1CC1

| conformer | shape | ΔE (kcal/mol) |
| --- | --- | --- |
| 1 | H11-O1-C2-N3 0°; C6-C7-C8-C9 35° | 0.00 |
| 2 | H11-O1-C2-N3 0°; C6-C7-C8-C9 -143° | 0.47 |
| 3 | H11-O1-C2-N3 174°; C6-C7-C8-C9 -42° | 3.42 |

19
Oc1ncccc1C1CC1 conformer 1, 0.00 kcal/mol
O 0.370 -2.177 -1.354
C -0.187 -1.604 -0.261
N -0.861 -2.399 0.548
C -1.420 -1.852 1.636
C -1.316 -0.507 1.935
C -0.598 0.309 1.062
C -0.006 -0.224 -0.073
C 0.774 0.574 -1.045
C 1.625 1.724 -0.567
C 0.377 1.998 -1.345
H 0.138 -3.111 -1.301
H -1.965 -2.529 2.280
H -1.781 -0.105 2.822
H -0.502 1.366 1.273
H 1.165 0.005 -1.873
H 1.615 1.930 0.493
H 2.576 1.876 -1.053
H 0.473 2.338 -2.365
H -0.477 2.389 -0.812

19
Oc1ncccc1C1CC1 conformer 2, 0.47 kcal/mol
O -1.367 1.251 0.843
C -0.306 1.163 0.005
N 0.089 2.291 -0.552
C 1.135 2.252 -1.389
C 1.805 1.083 -1.687
C 1.367 -0.094 -1.084
C 0.288 -0.095 -0.211
C -0.153 -1.365 0.412
C -1.599 -1.710 0.674
C -0.672 -1.469 1.825
H -1.610 2.184 0.846
H 1.427 3.197 -1.825
H 2.643 1.086 -2.366
H 1.868 -1.031 -1.293
H 0.457 -2.201 0.096
H -2.335 -0.950 0.470
H -1.900 -2.724 0.460
H -0.337 -2.317 2.402
H -0.802 -0.552 2.375

19
Oc1ncccc1C1CC1 conformer 3, 3.42 kcal/mol
O 0.748 1.996 1.173
C 1.027 0.699 0.911
N 2.245 0.314 1.238
C 2.569 -0.962 1.001
C 1.706 -1.881 0.430
C 0.426 -1.451 0.092
C 0.054 -0.138 0.331
C -1.301 0.391 0.023
C -1.981 0.022 -1.261
C -1.467 1.421 -1.077
H -0.125 2.189 0.815
H 3.573 -1.250 1.282
H 2.022 -2.899 0.257
H -0.289 -2.131 -0.352
H -1.952 0.519 0.880
H -1.439 -0.617 -1.941
H -3.049 -0.130 -1.239
H -2.188 2.212 -0.934
H -0.580 1.696 -1.628

CC(C)C[C@H]1[C@H](C)CC[C@H]1F

| conformer | shape | ΔE (kcal/mol) |
| --- | --- | --- |
| 1 | C1-C2-C4-C5 -60°; C2-C4-C5-C6 -176° | 0.00 |
| 2 | C1-C2-C4-C5 -174°; C2-C4-C5-C6 64° | 1.07 |
| 3 | C1-C2-C4-C5 -69°; C2-C4-C5-C6 149° | 2.18 |
| 4 | C1-C2-C4-C5 155°; C2-C4-C5-C6 70° | 3.02 |
| 5 | C1-C2-C4-C5 179°; C2-C4-C5-C6 67° | 3.60 |

CC(C)C[C@H]1[C@@H](C)CC[C@H]1F

| conformer | shape | ΔE (kcal/mol) |
| --- | --- | --- |
| 1 | C1-C2-C4-C5 -61°; C2-C4-C5-C6 179° | 0.00 |
| 2 | C1-C2-C4-C5 -149°; C2-C4-C5-C6 174° | 1.58 |
| 3 | C1-C2-C4-C5 -165°; C2-C4-C5-C6 95° | 1.95 |
| 4 | C1-C2-C4-C5 69°; C2-C4-C5-C6 85° | 2.32 |
| 5 | C1-C2-C4-C5 -48°; C2-C4-C5-C6 175° | 2.35 |

CC(C)C[C@H]1[C@@H](C)CC[C@@H]1F

| conformer | shape | ΔE (kcal/mol) |
| --- | --- | --- |
| 1 | C1-C2-C4-C5 -177°; C2-C4-C5-C6 -172° | 0.00 |
| 2 | C1-C2-C4-C5 -178°; C2-C4-C5-C6 59° | 0.17 |
| 3 | C1-C2-C4-C5 176°; C2-C4-C5-C6 176° | 0.34 |
| 4 | C1-C2-C4-C5 72°; C2-C4-C5-C6 95° | 0.71 |
| 5 | C1-C2-C4-C5 -60°; C2-C4-C5-C6 178° | 1.61 |

CC(C)C[C@@H]1[C@@H](C)CC[C@H]1F

| conformer | shape | ΔE (kcal/mol) |
| --- | --- | --- |
| 1 | C1-C2-C4-C5 -175°; C2-C4-C5-C6 -176° | 0.00 |
| 2 | C1-C2-C4-C5 -65°; C2-C4-C5-C6 -62° | 0.08 |
| 3 | C1-C2-C4-C5 -61°; C2-C4-C5-C6 -156° | 0.60 |
| 4 | C1-C2-C4-C5 66°; C2-C4-C5-C6 -156° | 1.24 |